Computed positions (Å), relaxed molecules. Atoms in the order of the SMILES, hydrogens last

C[C@@H]1C[C@@H]1c1ccc(N)cc1

Aromatic bonds: C5:C6, C5:C11, C6:C7, C7:C8, C8:C10, C10:C11

Angles: C1–C2–C3 120°, C1–C2–C4 120°, C3–C2–C4 60°, C2–C3–C4 60°, C2–C4–C3 60°, C2–C4–C5 121°, C3–C4–C5 121°, C4–C5–C6 120°, C4–C5–C11 122°, C6–C5–C11 118°, C5–C6–C7 122°, C6–C7–C8 120°, C7–C8–N9 121°, C7–C8–C10 119°, N9–C8–C10 121°, C8–C10–C11 121°, C5–C11–C10 121°

C1: at (1.070, 0.493, 2.413)
C2: at (-0.006, 1.506, 2.133)
C3: at (-1.443, 1.067, 2.090)
C4: at (-0.754, 1.482, 0.819)
C5: at (-0.409, 0.489, -0.236)
C6: at (0.733, 0.671, -1.018)
C7: at (1.078, -0.226, -2.018)
C8: at (0.284, -1.348, -2.266)
N9: at (0.596, -2.224, -3.311)
C10: at (-0.861, -1.537, -1.493)
C11: at (-1.198, -0.628, -0.497)
H12: at (0.819, -0.470, 1.969)
H13: at (2.027, 0.808, 1.996)
H14: at (1.197, 0.350, 3.486)
H15: at (0.173, 2.491, 2.541)
H16: at (-1.626, 0.011, 2.229)
H17: at (-2.203, 1.717, 2.496)
H18: at (-1.033, 2.458, 0.441)
H19: at (1.367, 1.531, -0.837)
H20: at (1.968, -0.060, -2.612)
H21: at (1.574, -2.245, -3.547)
H22: at (0.237, -3.156, -3.184)
H23: at (-1.495, -2.394, -1.680)
H24: at (-2.094, -0.792, 0.087)

CC(=O)N/C=C\[C@@H](O)S(C)(=O)=O

Double bonds: C2=O3, C5=C6, S9=O11, S9=O12

Angles: C1–C2–O3 124°, C1–C2–N4 114°, O3–C2–N4 122°, C2–N4–C5 121°, N4–C5–C6 125°, C5–C6–C7 126°, C6–C7–O8 109°, C6–C7–S9 114°, O8–C7–S9 108°, C7–S9–C10 105°, C7–S9–O11 106°, C7–S9–O12 107°, C10–S9–O11 109°, C10–S9–O12 109°, O11–S9–O12 119°

C1: at (-1.475, 3.232, 0.899)
C2: at (-1.939, 2.102, 0.019)
O3: at (-2.892, 2.177, -0.725)
N4: at (-1.170, 0.959, 0.115)
C5: at (-1.349, -0.097, -0.762)
C6: at (-0.744, -1.288, -0.669)
C7: at (0.129, -1.730, 0.454)
O8: at (0.281, -3.118, 0.395)
S9: at (1.778, -0.973, 0.448)
C10: at (2.376, -1.170, -1.197)
O11: at (2.589, -1.769, 1.327)
O12: at (1.605, 0.433, 0.721)
H13: at (-1.183, 2.874, 1.885)
H14: at (-2.274, 3.960, 0.987)
H15: at (-0.607, 3.708, 0.443)
H16: at (-0.315, 0.995, 0.652)
H17: at (-2.047, 0.114, -1.559)
H18: at (-0.924, -2.031, -1.432)
H19: at (-0.257, -1.385, 1.424)
H20: at (0.912, -3.373, 1.078)
H21: at (1.775, -0.565, -1.869)
H22: at (2.324, -2.225, -1.452)
H23: at (3.408, -0.830, -1.179)

CS[C@@H]1O[C@H]1[SiH3]

Angles: C1–S2–C3 98°, S2–C3–O4 118°, S2–C3–C5 119°, O4–C3–C5 60°, C3–O4–C5 62°, C3–C5–O4 58°, C3–C5–Si6 121°, O4–C5–Si6 115°

C1: at (1.819, -1.715, -1.463)
S2: at (1.011, -0.118, -1.685)
C3: at (0.243, 0.000, -0.098)
O4: at (-0.946, -0.744, 0.123)
C5: at (-1.044, 0.704, 0.014)
Si6: at (-1.531, 1.572, 1.595)
H7: at (2.348, -1.933, -2.387)
H8: at (2.533, -1.677, -0.644)
H9: at (1.077, -2.487, -1.282)
H10: at (0.925, -0.003, 0.747)
H11: at (-1.475, 1.019, -0.934)
H12: at (-2.952, 1.312, 1.888)
H13: at (-1.323, 3.025, 1.444)
H14: at (-0.685, 1.046, 2.681)

C[C@@H](CC=O)C(C)(C)C

Double bond: C4=O5

Angles: C1–C2–C3 109°, C1–C2–C6 114°, C3–C2–C6 113°, C2–C3–C4 114°, C3–C4–O5 125°, C2–C6–C7 110°, C2–C6–C8 110°, C2–C6–C9 112°, C7–C6–C8 107°, C7–C6–C9 109°, C8–C6–C9 109°

C1: at (-1.114, -0.053, 1.573)
C2: at (-0.676, -0.112, 0.110)
C3: at (-1.121, 1.170, -0.587)
C4: at (-2.597, 1.246, -0.866)
O5: at (-3.385, 0.352, -0.683)
C6: at (0.831, -0.410, -0.083)
C7: at (1.114, -0.705, -1.558)
C8: at (1.217, -1.655, 0.717)
C9: at (1.709, 0.758, 0.367)
H10: at (-2.175, 0.184, 1.633)
H11: at (-0.963, -1.003, 2.081)
H12: at (-0.565, 0.716, 2.120)
H13: at (-1.220, -0.938, -0.358)
H14: at (-0.856, 2.057, -0.001)
H15: at (-0.634, 1.312, -1.557)
H16: at (-2.940, 2.210, -1.288)
H17: at (0.929, 0.158, -2.197)
H18: at (2.159, -0.989, -1.691)
H19: at (0.493, -1.529, -1.913)
H20: at (1.167, -1.480, 1.791)
H21: at (2.240, -1.951, 0.477)
H22: at (0.559, -2.492, 0.477)
H23: at (1.525, 1.653, -0.228)
H24: at (1.542, 1.005, 1.415)
H25: at (2.762, 0.498, 0.253)

C#CC[C@@](O)(CCC)OC

Triple bond: C1#C2

Angles: C1–C2–C3 177°, C2–C3–C4 111°, C3–C4–O5 111°, C3–C4–C6 112°, C3–C4–O9 104°, O5–C4–C6 106°, O5–C4–O9 111°, C6–C4–O9 113°, C4–C6–C7 114°, C6–C7–C8 112°, C4–O9–C10 115°

C1: at (1.669, -3.158, -1.999)
C2: at (1.582, -2.198, -1.275)
C3: at (1.409, -1.069, -0.366)
C4: at (-0.074, -0.732, -0.164)
O5: at (-0.810, -1.886, 0.147)
C6: at (-0.286, 0.222, 1.004)
C7: at (0.368, 1.584, 0.830)
C8: at (0.032, 2.520, 1.983)
O9: at (-0.480, -0.185, -1.399)
C10: at (-1.842, 0.201, -1.468)
H11: at (1.771, -3.991, -2.649)
H12: at (1.919, -0.193, -0.763)
H13: at (1.846, -1.314, 0.602)
H14: at (-0.573, -2.557, -0.503)
H15: at (-1.362, 0.339, 1.147)
H16: at (0.088, -0.269, 1.903)
H17: at (1.452, 1.472, 0.762)
H18: at (0.045, 2.024, -0.116)
H19: at (0.496, 3.496, 1.851)
H20: at (0.378, 2.109, 2.931)
H21: at (-1.046, 2.668, 2.060)
H22: at (-2.496, -0.589, -1.098)
H23: at (-2.053, 0.384, -2.517)
H24: at (-2.029, 1.118, -0.904)

C[Si](C)(C)CC(=O)NCCC(=O)O

Double bonds: C6=O7, C11=O12

Angles: C1–Si2–C3 111°, C1–Si2–C4 110°, C1–Si2–C5 109°, C3–Si2–C4 110°, C3–Si2–C5 108°, C4–Si2–C5 109°, Si2–C5–C6 111°, C5–C6–O7 123°, C5–C6–N8 116°, O7–C6–N8 122°, C6–N8–C9 121°, N8–C9–C10 112°, C9–C10–C11 112°, C10–C11–O12 126°, C10–C11–O13 112°, O12–C11–O13 122°

C1: at (0.323, 2.873, 1.059)
Si2: at (0.624, 1.785, -0.421)
C3: at (1.462, 2.740, -1.789)
C4: at (1.663, 0.309, 0.064)
C5: at (-1.039, 1.167, -1.081)
C6: at (-1.641, 0.159, -0.146)
O7: at (-2.092, 0.465, 0.949)
N8: at (-1.622, -1.132, -0.577)
C9: at (-1.979, -2.211, 0.318)
C10: at (-0.851, -2.565, 1.273)
C11: at (0.372, -3.045, 0.546)
O12: at (0.463, -3.202, -0.646)
O13: at (1.393, -3.291, 1.386)
H14: at (1.261, 3.170, 1.531)
H15: at (-0.287, 2.342, 1.791)
H16: at (-0.213, 3.779, 0.775)
H17: at (2.420, 3.140, -1.455)
H18: at (0.847, 3.582, -2.112)
H19: at (1.650, 2.110, -2.659)
H20: at (1.754, -0.412, -0.751)
H21: at (1.233, -0.205, 0.924)
H22: at (2.670, 0.625, 0.343)
H23: at (-0.913, 0.760, -2.087)
H24: at (-1.715, 2.022, -1.139)
H25: at (-1.081, -1.365, -1.389)
H26: at (-2.846, -1.895, 0.892)
H27: at (-2.250, -3.074, -0.285)
H28: at (-0.581, -1.697, 1.877)
H29: at (-1.156, -3.348, 1.972)
H30: at (2.132, -3.586, 0.841)

CCc1cccc(/C=C\c2ccccc2)c1

Double bond: C8=C9
Aromatic bonds: C3:C4, C3:C16, C4:C5, C5:C6, C6:C7, C7:C16, C10:C11, C10:C15, C11:C12, C12:C13, C13:C14, C14:C15

Angles: C1–C2–C3 111°, C2–C3–C4 121°, C2–C3–C16 120°, C4–C3–C16 119°, C3–C4–C5 120°, C4–C5–C6 120°, C5–C6–C7 120°, C6–C7–C8 120°, C6–C7–C16 119°, C8–C7–C16 122°, C7–C8–C9 127°, C8–C9–C10 127°, C9–C10–C11 122°, C9–C10–C15 120°, C11–C10–C15 119°, C10–C11–C12 121°, C11–C12–C13 120°, C12–C13–C14 120°, C13–C14–C15 120°, C10–C15–C14 121°, C3–C16–C7 122°

C1: at (-1.240, -2.434, 1.186)
C2: at (-1.941, -1.221, 1.799)
C3: at (-2.028, -0.083, 0.818)
C4: at (-3.186, 0.140, 0.074)
C5: at (-3.236, 1.169, -0.861)
C6: at (-2.126, 1.975, -1.073)
C7: at (-0.946, 1.751, -0.359)
C8: at (0.229, 2.606, -0.603)
C9: at (1.517, 2.226, -0.650)
C10: at (2.051, 0.854, -0.575)
C11: at (1.455, -0.207, -1.265)
C12: at (1.987, -1.487, -1.189)
C13: at (3.125, -1.731, -0.425)
C14: at (3.737, -0.680, 0.248)
C15: at (3.210, 0.603, 0.164)
C16: at (-0.922, 0.733, 0.596)
H17: at (-1.176, -3.255, 1.899)
H18: at (-0.229, -2.174, 0.871)
H19: at (-1.781, -2.783, 0.308)
H20: at (-1.394, -0.895, 2.686)
H21: at (-2.943, -1.500, 2.125)
H22: at (-4.054, -0.485, 0.239)
H23: at (-4.144, 1.344, -1.422)
H24: at (-2.165, 2.774, -1.801)
H25: at (0.018, 3.659, -0.757)
H26: at (2.258, 3.008, -0.771)
H27: at (0.572, -0.022, -1.861)
H28: at (1.514, -2.295, -1.728)
H29: at (3.537, -2.728, -0.366)
H30: at (4.628, -0.856, 0.834)
H31: at (3.691, 1.420, 0.687)
H32: at (-0.021, 0.574, 1.176)

COC(=O)CSCCCO

Double bond: C3=O4

Angles: C1–O2–C3 115°, O2–C3–O4 123°, O2–C3–C5 112°, O4–C3–C5 124°, C3–C5–S6 109°, C5–S6–C7 101°, S6–C7–C8 116°, C7–C8–C9 113°, C8–C9–O10 113°

C1: at (2.152, -2.232, -2.059)
O2: at (2.171, -0.869, -1.612)
C3: at (1.013, -0.423, -1.131)
O4: at (0.000, -1.091, -1.111)
C5: at (1.120, 0.966, -0.579)
S6: at (1.456, 0.877, 1.200)
C7: at (-0.136, 0.285, 1.819)
C8: at (-1.302, 1.281, 1.726)
C9: at (-2.448, 0.790, 0.853)
O10: at (-2.113, 0.732, -0.519)
H11: at (3.150, -2.426, -2.435)
H12: at (1.410, -2.361, -2.843)
H13: at (1.917, -2.892, -1.229)
H14: at (0.192, 1.506, -0.758)
H15: at (1.964, 1.490, -1.020)
H16: at (-0.373, -0.652, 1.313)
H17: at (0.083, 0.035, 2.856)
H18: at (-0.950, 2.238, 1.337)
H19: at (-1.692, 1.473, 2.727)
H20: at (-2.795, -0.185, 1.209)
H21: at (-3.284, 1.484, 0.932)
H22: at (-1.535, -0.027, -0.676)